**Acidities, calculated (gas phase, 298.15 K, ±0.02 eV)**

C[Si](C)(C)CC(=O)C(=O)O

{"ion_formed": "C[Si](C)(C)CC(=O)C(=O)[O-]", "atom": "O", "deprotonation_enthalpy_ev": 14.481}
{"ion_formed": "C[Si](C)(C)[CH-]C(=O)C(=O)O", "atom": "C", "deprotonation_enthalpy_ev": 14.580}

NCC1CC(C=O)CCC1S

{"ion_formed": "NCC1CC(C=O)CCC1[S-]", "atom": "S", "deprotonation_enthalpy_ev": 14.900}
{"ion_formed": "NCC1C[C-](C=O)CCC1S", "atom": "C", "deprotonation_enthalpy_ev": 15.505}
{"ion_formed": "[NH-]CC1CC(C=O)CCC1S", "atom": "N", "deprotonation_enthalpy_ev": 16.783}

CS(=O)(=O)C1CC(O)CCC1=O

{"ion_formed": "CS(=O)(=O)[C-]1CC(O)CCC1=O", "atom": "C", "deprotonation_enthalpy_ev": 14.660}
{"ion_formed": "CS(=O)(=O)C1CC(O)C[CH-]C1=O", "atom": "C", "deprotonation_enthalpy_ev": 15.080}
{"ion_formed": "[CH2-]S(=O)(=O)C1CC(O)CCC1=O", "atom": "C", "deprotonation_enthalpy_ev": 15.323}
{"ion_formed": "CS(=O)(=O)C1CC([O-])CCC1=O", "atom": "O", "deprotonation_enthalpy_ev": 15.425}

CSC1CN(CO)CCO1

{"ion_formed": "CSC1CN(C[O-])CCO1", "atom": "O", "deprotonation_enthalpy_ev": 15.795}

CCC1CCC(CN)CC1CO

{"ion_formed": "CCC1CCC(CN)CC1C[O-]", "atom": "O", "deprotonation_enthalpy_ev": 16.033}
{"ion_formed": "CCC1CCC(C[NH-])CC1CO", "atom": "N", "deprotonation_enthalpy_ev": 16.772}